# Isomers (calculated, isolated molecules, 298.15 K, ±1 kJ/mol)

## C5H6O3

isomer	relative enthalpy (kJ/mol)
C=C(/C=C/O)C(=O)O	15.9
C=C(/C=C\O)C(=O)O	0.0

## C11H16N2O

isomer	relative enthalpy (kJ/mol)
C=Cc1n[nH]c2c1[C@@H](CO)[C@H](CC)C2	0.0
C=Cc1n[nH]c2c1[C@@H](CO)[C@@H](CC)C2	0.7

## C11H20O2

isomer	relative enthalpy (kJ/mol)
CC(C)/C(O)=C/C(=O)CC(C)(C)C	0.0
CC(C)/C(O)=C\C(=O)CC(C)(C)C	47.0

## C10H15N3

isomer	relative enthalpy (kJ/mol)
CN(C)/C=N\Cc1ccc(N)cc1	32.6
CN(C)/C=N/Cc1ccc(N)cc1	0.0

## C9H17NO4S

isomer	relative enthalpy (kJ/mol)
NS(=O)(=O)[C@@H]1CCC[C@@]2([C@H](O)CO)C[C@@H]12	13.2
NS(=O)(=O)[C@@H]1CCC[C@@]2([C@H](O)CO)C[C@H]12	159.0
NS(=O)(=O)[C@@H]1CCC[C@@]2([C@@H](O)CO)C[C@@H]12	0.0

## C9H11BO4

isomer	relative enthalpy (kJ/mol)
C=C(CO/C=C\B(O)O)c1ccco1	0.0
C=C(CO/C=C/B(O)O)c1ccco1	3.8